## Reaction thermochemistry, calculated (gas phase, 298.15 K, machine-learned potential, ±3 kJ/mol)

reaction,type,ΔH (kJ/mol)
COC(CO)OP(=O)(O)O + C ⇌ CO + COC(C)OP(=O)(O)O,exchange of groups with methane,33.6
COC(CO)OP(=O)(O)O + ClCl ⇌ COC(Cl)(CO)OP(=O)(O)O + Cl,chlorination of a saturated carbon,-126.6
COC(CO)OP(=O)(O)O + C ⇌ CCO + COCOP(=O)(O)O,exchange of groups with methane,45.8
COC(CO)OP(=O)(O)O + ClCl ⇌ COC(OP(=O)(O)O)C(O)Cl + Cl,chlorination of a saturated carbon,-123.6
COC(CO)OP(=O)(O)O ⇌ C=C(OC)OP(=O)(O)O + O,loss of water,50.6
COC(CO)OP(=O)(O)O ⇌ COC(C=O)OP(=O)(O)O + [H][H],loss of hydrogen from the alcohol,99.2
COC(CO)OP(=O)(O)O + O ⇌ COC(O)CO + O=P(O)(O)O,hydrolysis of the phosphate,9.9